# Computed bond lengths and angles of C[Si](C)(C)[C@@H](O)/C=C/C#N (isolated molecules, atoms numbered as in the SMILES, hydrogens last)

bond: length (Å)
C1-Si2: 1.866
Si2-C3: 1.860
Si2-C4: 1.861
Si2-C5: 1.916
C5-O6: 1.425
C5-C7: 1.484
C7=C8: 1.340
C8-C9: 1.428
C9#N10: 1.159

angle: value (degrees)
C1-Si2-C3: 111.4
C1-Si2-C4: 111.3
C1-Si2-C5: 108.0
C3-Si2-C4: 111.5
C3-Si2-C5: 107.2
C4-Si2-C5: 107.2
Si2-C5-O6: 105.7
Si2-C5-C7: 111.3
O6-C5-C7: 113.3
C5-C7-C8: 124.2
C7-C8-C9: 121.6
C8-C9-N10: 179.2